Proton affinities, computed (isolated molecules, 298.15 K, from a machine-learned potential, ±0.4 kcal/mol)

**CC(N)=CC(C)(C)C**

ion formed: atom; proton affinity (kcal/mol)
- CC([NH3+])=CC(C)(C)C: N; 214.8

**CC(N)=Cc1ccccc1**

- CC([NH3+])=Cc1ccccc1: N; 214.5

**CC(O)=CC(C)C**

- CC([OH2+])=CC(C)C: O; 182.0

**CC(O)=CC1CC1**

- CC([OH2+])=CC1CC1: O; 186.5

**CC(O)=CCCO**

- CC(O)=CCC[OH2+]: O; 204.0

**CC(O)=CCN**

- CC(O)=CC[NH3+]: N; 223.8

**CC(O)=CP(C)C**

- CC(O)=C[PH+](C)C: P; 232.7

**CC(O)=CS**

- CC(O)=C[SH2+]: S; 191.9
- CC([OH2+])=CS: O; 179.6

**CC(S)=Cc1ccc(F)cc1**

- CC([SH2+])=Cc1ccc(F)cc1: S; 190.1